Bonds broken and formed, computed (isolated molecules, 298.15 K, bond dissociation enthalpies in kcal/mol, ±0.5 kcal/mol)

N#CCCc1cccs1 + OO → N#CO + OCCc1cccs1
Broken: C-C in N#CCCc1cccs1 120.8, O-O in OO 50.1
Formed: C-O in N#CO 117.6, C-O in OCCc1cccs1 95.8
ΔH = 170.9 - 213.4 = -42.5 kcal/mol